Computed positions (Å) and forces (eV/Å, ±0.009), a distorted molecule. Atoms in the order of the SMILES, hydrogens last

# O=[N+]([O-])c1ccc(C(O)(O)C[SiH3])cc1

Energy above the relaxed shape: 4.620 eV

25
positions, forces
O -2.926 3.986 1.364 2.544 -0.243 -1.562
N -1.753 3.952 0.862 -0.776 1.997 1.968
O -1.045 4.963 0.694 -1.094 -0.954 -0.203
C -1.084 2.689 0.684 -14.731 -2.875 5.331
C 0.014 2.509 0.239 13.090 2.433 -5.021
C 0.639 1.314 0.067 1.122 -5.659 -0.173
C -0.146 0.079 0.379 4.069 5.404 -1.594
C 0.511 -1.180 0.139 1.737 -2.403 1.328
O -0.235 -2.078 1.057 4.270 -3.748 -2.189
O 2.088 -1.152 0.494 -3.543 0.033 1.055
C 0.515 -1.620 -1.348 3.404 2.701 2.577
Si 1.440 -3.102 -1.543 0.487 -4.013 -2.805
C -1.412 0.261 0.858 0.809 -1.770 0.498
C -1.917 1.449 1.075 -1.799 6.239 -0.040
H 0.642 3.419 -0.013 -0.828 -0.993 0.253
H 1.778 1.134 -0.252 -2.908 0.823 0.678
H 0.305 -3.089 0.929 -2.426 4.243 0.548
H 2.072 -1.008 1.483 0.099 -0.202 -1.504
H 1.066 -0.850 -1.943 -0.809 -0.352 0.443
H -0.444 -1.704 -1.577 -4.155 -0.251 -1.560
H 1.093 -4.202 -0.552 0.366 0.649 -0.134
H 2.858 -2.896 -1.836 0.224 0.049 0.516
H 0.990 -3.797 -2.973 0.345 0.868 1.782
H -1.828 -0.579 1.290 -1.463 -1.580 0.298
H -2.979 1.639 1.464 1.965 -0.393 -0.489